# Conformers, calculated (gas phase, atoms numbered as in the SMILES, hydrogens last, ±0.004 eV)

## N#C[C@@H]1C[C@@](NO)(OCCC(=O)O)[C@H](Br)c2csnc21

| conformer | shape | relative energy (eV) |
| --- | --- | --- |
| 1 | C4-C5-N6-O7 -162°; C5-N6-O7-H25 -98°; C4-C5-O8-C9 -58°; C5-O8-C9-C10 -87°; O8-C9-C10-C11 -50°; hydrogen bond O7-H···O12 1.89 Å | 0.000 |
| 2 | C4-C5-N6-O7 56°; C5-N6-O7-H25 -120°; C4-C5-O8-C9 -81°; C5-O8-C9-C10 -170°; O8-C9-C10-C11 68°; hydrogen bond O7-H···N1 2.20 Å | 0.064 |
| 3 | C4-C5-N6-O7 62°; C5-N6-O7-H25 -123°; C4-C5-O8-C9 42°; C5-O8-C9-C10 159°; O8-C9-C10-C11 -61°; hydrogen bond O7-H···N1 2.25 Å | 0.144 |
| 4 | C4-C5-N6-O7 60°; C5-N6-O7-H25 -120°; C4-C5-O8-C9 -102°; C5-O8-C9-C10 87°; O8-C9-C10-C11 171°; hydrogen bond O7-H···N1 2.18 Å | 0.152 |
| 5 | C4-C5-N6-O7 62°; C5-N6-O7-H25 -121°; C4-C5-O8-C9 -69°; C5-O8-C9-C10 -100°; O8-C9-C10-C11 -175°; hydrogen bond O7-H···N1 2.20 Å | 0.171 |

## N#C[C@@H]1C[C@](NO)(OCCC(=O)O)[C@H](Br)c2csnc21

| conformer | shape | relative energy (eV) |
| --- | --- | --- |
| 1 | C4-C5-N6-O7 -60°; C5-N6-O7-H25 -63°; C4-C5-O8-C9 -177°; C5-O8-C9-C10 -163°; O8-C9-C10-C11 68°; hydrogen bond O7-H···O12 1.92 Å | 0.000 |
| 2 | C4-C5-N6-O7 172°; C5-N6-O7-H25 95°; C4-C5-O8-C9 59°; C5-O8-C9-C10 159°; O8-C9-C10-C11 -71°; hydrogen bond O7-H···O12 1.88 Å | 0.015 |
| 3 | C4-C5-N6-O7 171°; C5-N6-O7-H25 104°; C4-C5-O8-C9 -165°; C5-O8-C9-C10 -146°; O8-C9-C10-C11 71°; hydrogen bond O7-H···O12 1.87 Å | 0.110 |
| 4 | C4-C5-N6-O7 167°; C5-N6-O7-H25 102°; C4-C5-O8-C9 48°; C5-O8-C9-C10 80°; O8-C9-C10-C11 56°; hydrogen bond O7-H···O12 1.84 Å | 0.145 |
| 5 | C4-C5-N6-O7 65°; C5-N6-O7-H25 -130°; C4-C5-O8-C9 65°; C5-O8-C9-C10 89°; O8-C9-C10-C11 39° | 0.156 |

## S[C@H]1CC[C@@H](Cl)CC1

| conformer | shape | relative energy (eV) |
| --- | --- | --- |
| 1 | H9-S1-C2-C3 -63°; S1 on C2 equatorial; Cl6 on C5 axial | 0.000 |
| 2 | H9-S1-C2-C3 59°; S1 on C2 equatorial; Cl6 on C5 axial | 0.020 |
| 3 | H9-S1-C2-C3 -64°; S1 on C2 axial; Cl6 on C5 equatorial | 0.044 |
| 4 | H9-S1-C2-C3 63°; S1 on C2 axial; Cl6 on C5 equatorial | 0.047 |
| 5 | H9-S1-C2-C3 -61° | 0.297 |

## S[C@H]1CC[C@H](Cl)CC1

| conformer | shape | relative energy (eV) |
| --- | --- | --- |
| 1 | H9-S1-C2-C3 -65°; S1 on C2 equatorial; Cl6 on C5 equatorial | 0.000 |
| 2 | H9-S1-C2-C3 179°; S1 on C2 equatorial; Cl6 on C5 equatorial | 0.008 |
| 3 | H9-S1-C2-C3 61°; S1 on C2 axial; Cl6 on C5 axial | 0.025 |
| 4 | H9-S1-C2-C3 -64°; S1 on C2 axial; Cl6 on C5 axial | 0.046 |
| 5 | H9-S1-C2-C3 173° | 0.257 |